Proton affinities (calculated, gas phase, 298.15 K, ±2 kJ/mol):

COc1ccc(C(C)(O)OC)cc1

ion formed: atom | proton affinity (kJ/mol)
COC(C)(O)c1ccc([OH+]C)cc1: O | 792.1

COc1ccc(C(O)(CN)OC)cc1

COc1ccc(C(O)(C[NH3+])OC)cc1: N | 947.8
COC(O)(CN)c1ccc([OH+]C)cc1: O | 795.2

COc1ccc(CC(O)(OC)B(O)O)cc1

COc1ccc(CC(O)([OH+]C)B(O)O)cc1: O | 864.7
COC(O)(Cc1ccc([OH+]C)cc1)B(O)O: O | 797.1

C#CC(O)C(=O)CC#CC

C#CC(O)C(=[OH+])CC#CC: O | 823.4
C#CC([OH2+])C(=O)CC#CC: O | 804.8